Effects of one substituent (calculated, isolated molecules, 298.15 K, ±0.6 kcal/mol):

Addition of methanol to the carbonyl group with CO:

| substituent | molecule | product | reaction enthalpy (kcal/mol) |
| --- | --- | --- | --- |
| trifluoromethoxy | O=C1C=CC=CC1OC(F)(F)F | COC1(O)C=CC=CC1OC(F)(F)F | -6.5 |
| amino | NC1C=CC=CC1=O | COC1(O)C=CC=CC1N | -6.5 |
| allyl | C=CCC1C=CC=CC1=O | C=CCC1C=CC=CC1(O)OC | -4.5 |
| vinyl | C=CC1C=CC=CC1=O | C=CC1C=CC=CC1(O)OC | -5.5 |
| propynyl | CC#CC1C=CC=CC1=O | CC#CC1C=CC=CC1(O)OC | -6.3 |
| dimethylphosphino | CP(C)C1C=CC=CC1=O | COC1(O)C=CC=CC1P(C)C | -1.6 |
| 4-methylphenyl | Cc1ccc(C2C=CC=CC2=O)cc1 | COC1(O)C=CC=CC1c1ccc(C)cc1 | -5.4 |
| cyano | N#CC1C=CC=CC1=O | COC1(O)C=CC=CC1C#N | -8.1 |
| 2-hydroxyethyl | O=C1C=CC=CC1CCO | COC1(O)C=CC=CC1CCO | -2.6 |
| benzyl | O=C1C=CC=CC1Cc1ccccc1 | COC1(O)C=CC=CC1Cc1ccccc1 | -4.3 |
| phenoxy | O=C1C=CC=CC1Oc1ccccc1 | COC1(O)C=CC=CC1Oc1ccccc1 | -6.9 |
| isopropenyl | C=C(C)C1C=CC=CC1=O | C=C(C)C1C=CC=CC1(O)OC | -5.1 |
| cyclobutyl | O=C1C=CC=CC1C1CCC1 | COC1(O)C=CC=CC1C1CCC1 | -2.7 |
| fluoro | O=C1C=CC=CC1F | COC1(O)C=CC=CC1F | -7.8 |
| chloromethyl | O=C1C=CC=CC1CCl | COC1(O)C=CC=CC1CCl | -4.9 |
| methoxymethyl | COCC1C=CC=CC1=O | COCC1C=CC=CC1(O)OC | -3.9 |
| bromo | O=C1C=CC=CC1Br | COC1(O)C=CC=CC1Br | -5.5 |
| cyclopropyl | O=C1C=CC=CC1C1CC1 | COC1(O)C=CC=CC1C1CC1 | -5.2 |
| 4-aminophenyl | Nc1ccc(C2C=CC=CC2=O)cc1 | COC1(O)C=CC=CC1c1ccc(N)cc1 | -4.5 |
| carboxymethyl | O=C(O)CC1C=CC=CC1=O | COC1(O)C=CC=CC1CC(=O)O | -5.5 |
| difluoromethyl | O=C1C=CC=CC1C(F)F | COC1(O)C=CC=CC1C(F)F | -5.9 |
| silyl | O=C1C=CC=CC1[SiH3] | COC1(O)C=CC=CC1[SiH3] | -1.5 |
| carbamoyl | NC(=O)C1C=CC=CC1=O | COC1(O)C=CC=CC1C(N)=O | -2.9 |
| cyanomethyl | N#CCC1C=CC=CC1=O | COC1(O)C=CC=CC1CC#N | -4.3 |
| methylsulfonyl | CS(=O)(=O)C1C=CC=CC1=O | COC1(O)C=CC=CC1S(C)(=O)=O | -6.6 |
| dihydroxyboryl | O=C1C=CC=CC1B(O)O | COC1(O)C=CC=CC1B(O)O | 1.8 |
| phenyl | O=C1C=CC=CC1c1ccccc1 | COC1(O)C=CC=CC1c1ccccc1 | -5.5 |
| 2-furyl | O=C1C=CC=CC1c1ccco1 | COC1(O)C=CC=CC1c1ccco1 | -6.3 |
| 4-methoxyphenyl | COc1ccc(C2C=CC=CC2=O)cc1 | COc1ccc(C2C=CC=CC2(O)OC)cc1 | -4.5 |
| mercapto | O=C1C=CC=CC1S | COC1(O)C=CC=CC1S | -6.5 |
| trimethylsilyl | C[Si](C)(C)C1C=CC=CC1=O | COC1(O)C=CC=CC1[Si](C)(C)C | 0.9 |
| 4-fluorophenyl | O=C1C=CC=CC1c1ccc(F)cc1 | COC1(O)C=CC=CC1c1ccc(F)cc1 | -5.5 |
| ethyl | CCC1C=CC=CC1=O | CCC1C=CC=CC1(O)OC | -2.6 |
| 4-(trifluoromethyl)phenyl | O=C1C=CC=CC1c1ccc(C(F)(F)F)cc1 | COC1(O)C=CC=CC1c1ccc(C(F)(F)F)cc1 | -5.6 |
| tert-butyl | CC(C)(C)C1C=CC=CC1=O | COC1(O)C=CC=CC1C(C)(C)C | -0.6 |
| methyl | CC1C=CC=CC1=O | COC1(O)C=CC=CC1C | -3.7 |
| hydroxymethyl | O=C1C=CC=CC1CO | COC1(O)C=CC=CC1CO | -2.6 |
| H | O=C1C=CC=CC1 | COC1(O)C=CC=CC1 | -3.9 |
| ethynyl | C#CC1C=CC=CC1=O | C#CC1C=CC=CC1(O)OC | -7.0 |
| methylthio | CSC1C=CC=CC1=O | COC1(O)C=CC=CC1SC | -3.9 |

Bond dissociation enthalpy:

| substituent | molecule | product | bond dissociation enthalpy (kcal/mol) |
| --- | --- | --- | --- |
| trifluoromethyl | 2-(4-(trifluoromethyl)phenyl)furan, FC(F)(F)c1ccc(-c2ccco2)cc1 | FC(F)(F)c1c[c]c(-c2ccco2)cc1 + [H] | 114.4 |
| nitro | 2-(4-nitrophenyl)furan, O=[N+]([O-])c1ccc(-c2ccco2)cc1 | O=[N+]([O-])c1c[c]c(-c2ccco2)cc1 + [H] | 113.5 |
| H | (2-furyl)benzene, c1ccc(-c2ccco2)cc1 | [c]1ccccc1-c1ccco1 + [H] | 112.7 |
| methoxy | 2-(4-methoxyphenyl)furan, COc1ccc(-c2ccco2)cc1 | COc1c[c]c(-c2ccco2)cc1 + [H] | 112.7 |
| fluoro | 2-(4-fluorophenyl)furan, Fc1ccc(-c2ccco2)cc1 | Fc1c[c]c(-c2ccco2)cc1 + [H] | 114.1 |
| methyl | 2-(4-methylphenyl)furan, Cc1ccc(-c2ccco2)cc1 | Cc1c[c]c(-c2ccco2)cc1 + [H] | 113.6 |

Proton affinity:

| substituent | molecule | product | proton affinity (kcal/mol) |
| --- | --- | --- | --- |
| carboxy | CC(C)(C)c1cnc(C(=O)O)cn1 | CC(C)(C)c1cnc(C(=O)O)c[nH+]1 | 212.6 |
| methoxy | COc1cnc(C(C)(C)C)cn1 | COc1c[nH+]c(C(C)(C)C)cn1 | 221.6 |
| bromo | CC(C)(C)c1cnc(Br)cn1 | CC(C)(C)c1cnc(Br)c[nH+]1 | 213.8 |
| mercapto | CC(C)(C)c1cnc(S)cn1 | CC(C)(C)c1cnc(S)c[nH+]1 | 218.2 |
| acetamido | CC(=O)Nc1cnc(C(C)(C)C)cn1 | CC(=O)Nc1c[nH+]c(C(C)(C)C)cn1 | 224.5 |
| vinyl | C=Cc1cnc(C(C)(C)C)cn1 | C=Cc1c[nH+]c(C(C)(C)C)cn1 | 221.5 |
| acetyl | CC(=O)c1cnc(C(C)(C)C)cn1 | CC(=O)c1c[nH+]c(C(C)(C)C)cn1 | 216.7 |
| trifluoromethyl | CC(C)(C)c1cnc(C(F)(F)F)cn1 | CC(C)(C)c1cnc(C(F)(F)F)c[nH+]1 | 210.7 |
| nitro | CC(C)(C)c1cnc([N+](=O)[O-])cn1 | CC(C)(C)c1cnc([N+](=O)[O-])c[nH+]1 | 206.1 |
| cyano | CC(C)(C)c1cnc(C#N)cn1 | CC(C)(C)c1cnc(C#N)c[nH+]1 | 206.9 |
| amino | CC(C)(C)c1cnc(N)cn1 | CC(C)(C)c1cnc(N)c[nH+]1 | 224.6 |
| ethyl | CCc1cnc(C(C)(C)C)cn1 | CCc1c[nH+]c(C(C)(C)C)cn1 | 222.5 |
| carbamoyl | CC(C)(C)c1cnc(C(N)=O)cn1 | CC(C)(C)c1cnc(C(N)=O)c[nH+]1 | 217.1 |
| chloro | CC(C)(C)c1cnc(Cl)cn1 | CC(C)(C)c1cnc(Cl)c[nH+]1 | 213.3 |
| cyclopropyl | CC(C)(C)c1cnc(C2CC2)cn1 | CC(C)(C)c1cnc(C2CC2)c[nH+]1 | 223.1 |
| hydroxymethyl | CC(C)(C)c1cnc(CO)cn1 | CC(C)(C)c1cnc(CO)c[nH+]1 | 222.0 |
| H | CC(C)(C)c1cnccn1 | CC(C)(C)c1cncc[nH+]1 | 218.3 |
| hydroxy | CC(C)(C)c1cnc(O)cn1 | CC(C)(C)c1cnc(O)c[nH+]1 | 218.7 |
| fluoro | CC(C)(C)c1cnc(F)cn1 | CC(C)(C)c1cnc(F)c[nH+]1 | 212.0 |
| aminomethyl | CC(C)(C)c1cnc(CN)cn1 | CC(C)(C)c1cnc(CN)c[nH+]1 | 225.4 |
| dimethylamino | CN(C)c1cnc(C(C)(C)C)cn1 | CN(C)c1c[nH+]c(C(C)(C)C)cn1 | 228.6 |
| benzyl | CC(C)(C)c1cnc(Cc2ccccc2)cn1 | CC(C)(C)c1cnc(Cc2ccccc2)c[nH+]1 | 224.7 |
| methoxycarbonyl | COC(=O)c1cnc(C(C)(C)C)cn1 | COC(=O)c1c[nH+]c(C(C)(C)C)cn1 | 217.6 |
| tert-butyl | CC(C)(C)c1cnc(C(C)(C)C)cn1 | CC(C)(C)c1c[nH+]c(C(C)(C)C)cn1 | 223.5 |
| ethynyl | C#Cc1cnc(C(C)(C)C)cn1 | C#Cc1c[nH+]c(C(C)(C)C)cn1 | 217.3 |
| methylthio | CSc1cnc(C(C)(C)C)cn1 | CSc1c[nH+]c(C(C)(C)C)cn1 | 221.4 |
| phenyl | CC(C)(C)c1cnc(-c2ccccc2)cn1 | CC(C)(C)c1cnc(-c2ccccc2)c[nH+]1 | 223.1 |
| formyl | CC(C)(C)c1cnc(C=O)cn1 | CC(C)(C)c1cnc(C=O)c[nH+]1 | 213.6 |
| isopropyl | CC(C)c1cnc(C(C)(C)C)cn1 | CC(C)c1c[nH+]c(C(C)(C)C)cn1 | 223.0 |
| methylsulfonyl | CC(C)(C)c1cnc(S(C)(=O)=O)cn1 | CC(C)(C)c1cnc(S(C)(=O)=O)c[nH+]1 | 212.0 |
| acetoxy | CC(=O)Oc1cnc(C(C)(C)C)cn1 | CC(=O)Oc1c[nH+]c(C(C)(C)C)cn1 | 219.6 |